Conformers (computed, gas phase, atoms numbered as in the SMILES, hydrogens last, from a machine-learned potential, ±0.1 kcal/mol)

C(#Cc1ccncn1)c1cnsc1

conformer: shape, energy above the lowest (kcal/mol)
1: differs in other angles, 0.00
2: differs in other angles, 0.12

C=C(C)[C@H](O)C(=O)Cc1ccc(Cl)cc1

1: C1-C2-C4-O5 -127°; C2-C4-O5-H22 -125°; C2-C4-C6-O7 124°; C4-C6-C8-C9 100°; C6-C8-C9-C10 62°; hydrogen bond O5-H···O7 1.98 Å, 0.00
2: C1-C2-C4-O5 -124°; C2-C4-O5-H22 -124°; C2-C4-C6-O7 123°; C4-C6-C8-C9 -66°; C6-C8-C9-C10 -63°; hydrogen bond O5-H···O7 1.98 Å, 0.54
3: C1-C2-C4-O5 -126°; C2-C4-O5-H22 -126°; C2-C4-C6-O7 124°; C4-C6-C8-C9 -165°; C6-C8-C9-C10 -87°; hydrogen bond O5-H···O7 1.98 Å, 1.63

CCO[C@]1(S(=O)(=O)NC(N)=O)COC[C@@]1(SC)C(F)F

1: C1-C2-O3-C4 -166°; C2-O3-C4-S5 109°; O3-C4-S5-O6 57°; C4-S5-N8-C9 -88°; S5-N8-C9-N10 -14°; hydrogen bond N10-H···O7 2.01 Å, 0.00
2: C1-C2-O3-C4 -94°; C2-O3-C4-S5 123°; O3-C4-S5-O6 -55°; C4-S5-N8-C9 -82°; S5-N8-C9-N10 -20°; hydrogen bond N10-H···O6 1.99 Å, 1.07
3: C1-C2-O3-C4 -80°; C2-O3-C4-S5 133°; O3-C4-S5-O6 55°; C4-S5-N8-C9 -91°; S5-N8-C9-N10 -9°; hydrogen bond N10-H···O7 2.00 Å, 1.67
4: C1-C2-O3-C4 -155°; C2-O3-C4-S5 -67°; O3-C4-S5-O6 61°; C4-S5-N8-C9 -97°; S5-N8-C9-N10 -8°; hydrogen bond N10-H···O7 1.98 Å, 2.99
5: C1-C2-O3-C4 178°; C2-O3-C4-S5 -77°; O3-C4-S5-O6 61°; C4-S5-N8-C9 -96°; S5-N8-C9-N10 -7°; hydrogen bond N10-H···O7 1.98 Å, 3.07

NNc1ccoc1

1: H8-N1-N2-C3 -84°; N1-N2-C3-C4 -164°, 0.00
2: H8-N1-N2-C3 -86°; N1-N2-C3-C4 168°, 1.15
3: H8-N1-N2-C3 -27°; N1-N2-C3-C4 -55°, 1.30
4: H8-N1-N2-C3 -84°; N1-N2-C3-C4 -46°, 2.02
5: H8-N1-N2-C3 -171°; N1-N2-C3-C4 -177°, 4.31

C=C([C@H](C)c1cnn[nH]1)[C@]1(C/N=N/c2ccccc2)CCCNC1

1: C1-C2-C3-C4 68°; C2-C3-C5-C6 138°; C1-C2-C10-C11 120°; C2-C10-C11-N12 -55°; C10-C11-N12-N13 -106°; C2 on C10 equatorial; C11 on C10 axial; hydrogen bond N9-H···N12 2.00 Å, 0.00
2: C1-C2-C3-C4 17°; C2-C3-C5-C6 -169°; C1-C2-C10-C11 40°; C2-C10-C11-N12 51°; C10-C11-N12-N13 -150°; hydrogen bond N9-H···N12 2.01 Å, 5.68
3: C1-C2-C3-C4 -128°; C2-C3-C5-C6 141°; C1-C2-C10-C11 101°; C2-C10-C11-N12 -59°; C10-C11-N12-N13 122°; C2 on C10 equatorial; C11 on C10 axial, 6.48
4: C1-C2-C3-C4 6°; C2-C3-C5-C6 57°; C1-C2-C10-C11 -167°; C2-C10-C11-N12 65°; C10-C11-N12-N13 -135°, 9.89
5: C1-C2-C3-C4 48°; C2-C3-C5-C6 -156°; C1-C2-C10-C11 -115°; C2-C10-C11-N12 50°; C10-C11-N12-N13 113°, 10.33

C[C@H]1CCSC[C@H]1Sc1conc1B(O)O

1: C6-C7-S8-C9 -74°; C7-S8-C9-C10 102°; N12-C13-B14-O15 -7°; C13-B14-O15-H29 1°; C13-B14-O16-H30 -3°; C1 on C2 axial; S8 on C7 equatorial, 0.00
2: C6-C7-S8-C9 -65°; C7-S8-C9-C10 -83°; N12-C13-B14-O15 3°; C13-B14-O15-H29 0°; C13-B14-O16-H30 1°; C1 on C2 axial; S8 on C7 equatorial, 0.39
3: C6-C7-S8-C9 176°; C7-S8-C9-C10 -119°; N12-C13-B14-O15 175°; C13-B14-O15-H29 -180°; C13-B14-O16-H30 0°; C1 on C2 axial; S8 on C7 equatorial, 1.09
4: C6-C7-S8-C9 -155°; C7-S8-C9-C10 91°; N12-C13-B14-O15 178°; C13-B14-O15-H29 -179°; C13-B14-O16-H30 0°; C1 on C2 axial; S8 on C7 equatorial, 2.43
5: C6-C7-S8-C9 80°; C7-S8-C9-C10 105°; N12-C13-B14-O15 152°; C13-B14-O15-H29 -178°; C13-B14-O16-H30 178°; C1 on C2 equatorial; S8 on C7 axial, 9.72